Reaction energies (calculated, isolated molecules, 298.15 K, ±0.7 kcal/mol)

reaction,ΔH (kcal/mol),ΔG (kcal/mol),log10 K
c1cc(C2CCO2)ccn1 + chlorine (ClCl) ⇌ Clc1cnccc1C1CCO1 + hydrogen chloride (Cl),-29.8,-29.1,21.3
c1cc(C2CCO2)ccn1 + chlorine (ClCl) ⇌ ClC1COC1c1ccncc1 + hydrogen chloride (Cl),-29.8,-28.9,21.2
C#CCCN=C=O + chlorine (ClCl) ⇌ C#CCC(Cl)N=C=O + hydrogen chloride (Cl),-28.6,-27.7,20.3
C#CCCN=C=O + methane (C) ⇌ ethylacetylene (C#CCC) + CN=C=O,4.6,2.1,-1.5
CC1CCC(=O)C(C=O)C1 + methanol (CO) ⇌ COC1(O)CCC(C)CC1C=O,-13.1,0.6,-0.4
CC1CCC(=O)C(C=O)C1 + hydrogen ([H][H]) ⇌ CC1CCC(O)C(C=O)C1,-18.5,-8.9,6.5
c1ccc(COCOCc2ccncc2)cc1 + chlorine (ClCl) ⇌ Clc1cccc(COCOCc2ccncc2)c1 + hydrogen chloride (Cl),-29.3,-28.4,20.8
c1ccc(COCOCc2ccncc2)cc1 + chlorine (ClCl) ⇌ ClC(OCc1ccccc1)OCc1ccncc1 + hydrogen chloride (Cl),-32.8,-32.3,23.7